## Bonds broken and formed, calculated (isolated molecules, 298.15 K, bond dissociation enthalpies in kJ/mol, machine-learned potential, ±2 kJ/mol)

CSCC(=O)C=CCC(N)=O + C (methane) → CSCC(=O)C=CCC(C)=O + N (ammonia); broken C-N in CSCC(=O)C=CCC(N)=O 422.2, C-H in C (methane) 438.0; formed C-C in CSCC(=O)C=CCC(C)=O 358.0, N-H in N (ammonia) 448.6; ΔH 860.2 - 806.6 = 53.6 kJ/mol